**Conformers, computed (isolated molecules, atoms numbered as in the SMILES, hydrogens last, from a machine-learned potential, ±0.004 eV)**

COC(=O)[C@H]1OCCS1

conformer: shape | energy above the lowest (eV)
1: C1-O2-C3-O4 -3°; O2-C3-C5-O6 164° | 0.000
2: C1-O2-C3-O4 1°; O2-C3-C5-O6 -23° | 0.049
3: C1-O2-C3-O4 -3°; O2-C3-C5-O6 162° | 0.091
4: C1-O2-C3-O4 1°; O2-C3-C5-O6 -35° | 0.098

COC(=O)[C@H]1OCNc2c(C#N)cccc21

1: C1-O2-C3-O4 -3°; O2-C3-C5-O6 157° | 0.000
2: C1-O2-C3-O4 -2°; O2-C3-C5-O6 162° | 0.000
3: C1-O2-C3-O4 -1°; O2-C3-C5-O6 -24° | 0.032
4: C1-O2-C3-O4 0°; O2-C3-C5-O6 -15° | 0.034

COC(=O)[C@H]1S[C@@H](O)[C@](S)(C(C)(C)C)C[C@@H]1N

1: C1-O2-C3-O4 2°; O2-C3-C5-S6 75°; S6-C7-O8-H23 79°; C7-C9-S10-H24 60°; C7-C9-C11-C12 -165°; C3 on C5 equatorial; O8 on C7 equatorial; S10 on C9 axial; C11 on C9 equatorial; N17 on C16 equatorial | 0.000
2: C1-O2-C3-O4 2°; O2-C3-C5-S6 -66°; S6-C7-O8-H23 79°; C7-C9-S10-H24 58°; C7-C9-C11-C12 76°; C3 on C5 equatorial; O8 on C7 equatorial; S10 on C9 axial; C11 on C9 equatorial; N17 on C16 equatorial | 0.088
3: C1-O2-C3-O4 1°; O2-C3-C5-S6 70°; S6-C7-O8-H23 -52°; C7-C9-S10-H24 -50°; C7-C9-C11-C12 -42°; C3 on C5 equatorial; O8 on C7 equatorial; S10 on C9 axial; C11 on C9 equatorial; N17 on C16 equatorial; hydrogen bond N17-H···O4 2.30 Å | 0.146
4: C1-O2-C3-O4 -2°; O2-C3-C5-S6 -92°; S6-C7-O8-H23 -53°; C7-C9-S10-H24 -49°; C7-C9-C11-C12 -162°; C3 on C5 equatorial; O8 on C7 equatorial; S10 on C9 axial; C11 on C9 equatorial; N17 on C16 equatorial | 0.215

COC(=O)[C@H]1S[C@H]2N[C@H](SCN(/C=N/O)c3cn[nH]c3)C[C@H]21

1: C1-O2-C3-O4 -1°; O2-C3-C5-S6 166°; N8-C9-S10-C11 111°; C9-S10-C11-N12 -86°; S10-C11-N12-C13 -80° | 0.000
2: C1-O2-C3-O4 0°; O2-C3-C5-S6 139°; N8-C9-S10-C11 160°; C9-S10-C11-N12 84°; S10-C11-N12-C13 -102° | 0.081
3: C1-O2-C3-O4 -1°; O2-C3-C5-S6 -179°; N8-C9-S10-C11 89°; C9-S10-C11-N12 -54°; S10-C11-N12-C13 93°; hydrogen bond O15-H···O4 2.09 Å | 0.119
4: C1-O2-C3-O4 0°; O2-C3-C5-S6 -21°; N8-C9-S10-C11 -49°; C9-S10-C11-N12 -76°; S10-C11-N12-C13 -65° | 0.221